Computed bond strengths (gas phase, 298.15 K, from a machine-learned potential, ±0.5 kcal/mol)

S=CCC1CO1

bond  radicals formed                     bond dissociation enthalpy (kcal/mol)
C-C   [CH2]C=S + [CH]1CO1                 75.8
C-H   S=C[CH]C1CO1 + hydrogen atom ([H])  78.1
C-C   [CH]=S + [CH2]C1CO1                 82.1
C-H   S=[C]CC1CO1 + hydrogen atom ([H])   91.1
C-H   S=CC[C]1CO1 + hydrogen atom ([H])   102.2
C-H   S=CCC1[CH]O1 + hydrogen atom ([H])  104.0

C=CC=C(CO)c1cscn1

bond  radicals formed                                 bond dissociation enthalpy (kcal/mol)
C-H   C=CC=C([CH]O)c1cscn1 + hydrogen atom ([H])      73.9
C-O   [CH2]C(=CC=C)c1cscn1 + hydroxyl radical ([OH])  77.8
C-C   C=CC=[C]c1cscn1 + [CH2]O                        95.0
C-H   C=[C]C=C(CO)c1cscn1 + hydrogen atom ([H])       95.5
C-H   C=C[C]=C(CO)c1cscn1 + hydrogen atom ([H])       101.2
O-H   C=CC=C(C[O])c1cscn1 + hydrogen atom ([H])       106.5
C-H   C=CC=C(CO)c1cs[c]n1 + hydrogen atom ([H])       111.4
C-H   [CH]=CC=C(CO)c1cscn1 + hydrogen atom ([H])      111.9
C-C   vinyl radical ([CH]=C) + [CH]=C(CO)c1cscn1      115.4
C-H   C=CC=C(CO)c1[c]scn1 + hydrogen atom ([H])       118.1
C-C   C=CC=[C]CO + [c]1cscn1                          119.8

CSSCCO

bond  radicals formed                      bond dissociation enthalpy (kcal/mol)
C-S   methyl radical ([CH3]) + OCCS[S]     59.5
C-S   CS[S] + [CH2]CO                      60.7
S-S   C[S] + OCC[S]                        64.8
C-C   [CH2]SSC + [CH2]O                    82.6
C-H   CSSC[CH]O + hydrogen atom ([H])      93.9
C-O   [CH2]CSSC + hydroxyl radical ([OH])  94.4
C-H   [CH2]SSCCO + hydrogen atom ([H])     95.4
C-H   CSS[CH]CO + hydrogen atom ([H])      96.1
O-H   CSSCC[O] + hydrogen atom ([H])       106.2

O=[N+]([O-])C1CCCS1

bond  radicals formed                               bond dissociation enthalpy (kcal/mol)
C-N   O=[N+][O-] + [CH]1CCCS1                       52.5
C-H   O=[N+]([O-])[C]1CCCS1 + hydrogen atom ([H])   85.5
C-H   O=[N+]([O-])C1CC[CH]S1 + hydrogen atom ([H])  92.6
C-H   O=[N+]([O-])C1[CH]CCS1 + hydrogen atom ([H])  97.7
C-H   O=[N+]([O-])C1C[CH]CS1 + hydrogen atom ([H])  98.2

CC(C)(C)c1cocc1F

bond  radicals formed                             bond dissociation enthalpy (kcal/mol)
C-C   methyl radical ([CH3]) + C[C](C)c1cocc1F    87.9
C-H   [CH2]C(C)(C)c1cocc1F + hydrogen atom ([H])  103.0
C-C   tert-butyl radical (C[C](C)C) + Fc1[c]coc1  109.0
C-H   CC(C)(C)c1[c]occ1F + hydrogen atom ([H])    119.4
C-H   CC(C)(C)c1co[c]c1F + hydrogen atom ([H])    121.4
C-F   CC(C)(C)c1[c]coc1 + fluorine atom ([F])     126.9

COP(=O)(CCCCCN)OC

bond  radicals formed                               bond dissociation enthalpy (kcal/mol)
C-C   [CH2]CCCP(=O)(OC)OC + [CH2]N                  82.2
C-N   [CH2]CCCCP(=O)(OC)OC + amino radical ([NH2])  85.3
C-C   [CH2]CP(=O)(OC)OC + [CH2]CCN                  88.5
C-C   [CH2]CCP(=O)(OC)OC + [CH2]CN                  89.6
C-C   [CH2]P(=O)(OC)OC + [CH2]CCCN                  90.0
C-O   methyl radical ([CH3]) + COP([O])(=O)CCCCCN   90.1
C-P   CO[P](=O)OC + [CH2]CCCCN                      92.0
C-H   COP(=O)(CCCC[CH]N)OC + hydrogen atom ([H])    92.4
C-H   COP(=O)(C[CH]CCCN)OC + hydrogen atom ([H])    97.0
C-H   [CH2]OP(=O)(CCCCCN)OC + hydrogen atom ([H])   97.8
C-H   COP(=O)([CH]CCCCN)OC + hydrogen atom ([H])    98.9
C-H   COP(=O)(CC[CH]CCN)OC + hydrogen atom ([H])    99.0
C-H   COP(=O)(CCC[CH]CN)OC + hydrogen atom ([H])    99.3
N-H   COP(=O)(CCCCC[NH])OC + hydrogen atom ([H])    100.0
O-P   methoxy radical (C[O]) + CO[P](=O)CCCCCN      109.7